Relaxed molecules: calculated positions (Å); atoms in no particular order

atom x y z
H1 -0.899 -1.520 1.205
H2 -3.037 0.169 0.555
O3 1.452 -0.453 -1.969
H4 1.485 -0.408 -2.931
H5 -0.850 1.216 1.285
C6 0.394 0.305 -1.625
H7 2.775 0.117 0.315
H8 -2.143 -0.723 -0.678
O9 -1.812 -1.240 1.309
C10 -2.068 -0.269 0.315
C11 2.047 -0.136 1.084
H12 -1.368 1.652 -0.355
N13 0.255 0.414 -0.263
H14 2.416 -0.958 1.692
C15 -1.028 0.837 0.280
H16 1.841 0.730 1.711
O17 0.847 -0.616 0.485
O18 -0.310 0.882 -2.419

SMILES: CON(CCO)C(=O)O

---

atom x y z
O1 -0.932 -1.243 2.525
H2 -3.630 0.789 1.184
H3 2.443 1.851 -0.802
C4 -3.046 -0.053 1.528
Br5 -4.057 -1.650 1.064
C6 -0.807 -0.702 1.459
H7 1.265 -1.183 1.154
O8 -1.823 -0.013 0.856
H9 -2.915 -0.080 2.602
C10 0.543 -0.154 -0.548
H11 -0.326 0.322 -0.989
H12 3.137 1.263 -2.314
C13 1.801 -0.147 -1.350
H14 2.591 -0.662 -0.803
H15 1.456 1.791 -2.261
H16 1.631 -0.707 -2.273
C17 0.432 -0.693 0.670
C18 2.237 1.275 -1.702

SMILES: CC/C=C/C(=O)OCBr

---

atom x y z
S1 -1.309 -0.764 -0.026
H2 0.519 -0.764 2.073
H3 1.611 -1.885 0.120
H4 1.714 -1.596 -1.507
H5 -3.085 0.722 0.210
H6 0.478 1.266 1.001
O7 1.380 -0.439 1.769
H8 -1.556 1.541 0.589
C9 1.113 0.429 0.703
C10 0.466 -0.340 -0.473
H11 2.066 0.830 0.358
N12 0.394 1.141 -2.626
O13 -1.249 -1.107 1.423
C14 0.437 0.478 -1.679
C15 -2.054 0.867 -0.102
N16 1.096 -1.619 -0.710
H17 -2.022 1.243 -1.123

SMILES: C[S@](=O)[C@@](N)(C#N)CO

---

atom x y z
O1 2.014 1.708 -0.716
N2 1.628 0.661 -0.249
H3 -1.264 0.205 2.958
C4 -0.234 -0.058 1.139
H5 -1.328 -0.530 -1.263
H6 -0.266 1.569 -0.274
H7 -0.543 1.225 -2.731
H8 0.900 0.493 -2.874
C9 -0.272 -0.290 -1.391
C10 0.229 -1.460 1.407
H11 1.304 -1.547 1.256
C12 0.148 0.564 -0.174
H13 -0.007 -1.753 2.428
H14 -1.286 1.647 1.800
C15 -0.967 0.636 2.012
H16 0.276 -1.232 -1.373
N17 -0.080 0.328 -2.686
H18 -0.253 -2.168 0.731

SMILES: C=C(C)[C@H](CN)N=O

---

atom x y z
H1 -1.884 -0.936 0.551
H2 4.267 1.044 0.392
C3 3.310 0.771 0.760
C4 0.913 0.065 1.679
O5 -1.211 -0.803 1.229
C6 0.593 -1.692 -0.025
H7 0.403 0.918 2.126
H8 -3.130 0.068 -2.407
H9 0.717 0.825 -0.975
H10 -0.834 -0.713 -2.223
C11 2.230 0.453 1.189
C12 -2.463 0.476 -1.662
H13 1.006 -0.703 2.447
C14 -0.006 -0.473 0.576
H15 -0.647 1.459 -0.039
C16 -0.244 0.569 -0.526
H17 -2.853 1.250 -1.013
C18 -1.200 0.060 -1.559
N19 1.035 -2.638 -0.521

SMILES: C#CC[C@](O)(C#N)CC=C

---

atom x y z
H1 0.923 1.277 0.247
C2 -0.289 0.939 -2.176
H3 1.020 -1.813 0.361
H4 0.504 0.182 2.405
C5 0.012 0.697 0.396
H6 -1.309 -1.424 1.026
C7 0.213 -0.341 1.496
H8 -0.959 0.542 -2.930
H9 0.739 0.887 -2.534
O10 -0.786 -1.049 -1.035
Cl11 -0.673 2.655 -1.916
H12 1.490 -1.846 1.920
N13 1.291 -1.230 1.143
C14 -0.402 0.098 -0.920
O15 -1.011 -0.978 1.826
H16 -0.765 1.403 0.693

SMILES: N[C@H](O)CC(=O)CCl

---

atom x y z
C1 -1.208 0.603 0.773
C2 -2.857 0.304 3.019
C3 -1.479 -0.666 1.296
H4 1.030 -0.766 0.224
C5 0.795 -0.054 -0.551
H6 -1.497 2.324 -1.304
C7 3.180 -1.919 -1.276
H8 1.322 -3.951 1.183
C9 -0.332 0.756 -0.408
H10 -1.560 2.707 1.014
H11 -0.001 2.583 -3.251
H12 2.001 1.156 -3.475
C13 2.835 -0.752 -1.854
H14 -1.060 -1.538 0.813
C15 -2.595 1.570 2.508
C16 -0.613 1.707 -1.393
C17 -1.779 1.717 1.393
H18 -3.492 0.189 3.887
H19 3.529 -0.370 -2.594
H20 -3.018 2.444 2.983
C21 1.346 1.042 -2.621
C22 2.431 -2.663 -0.322
H23 -2.505 -1.802 2.794
C24 -2.298 -0.813 2.408
C25 1.640 0.069 -1.658
C26 1.846 -3.355 0.477
H27 4.118 -2.369 -1.573
C28 0.225 1.848 -2.492

SMILES: C#C/C=C\c1cccc(-c2ccccc2)c1

---

atom x y z
H1 1.588 0.490 -0.033
H2 2.004 -0.573 4.025
Cl3 -0.719 0.577 -3.330
H4 0.225 -2.459 -1.002
C5 0.004 -1.590 -0.397
C6 -1.092 0.612 -0.114
H7 -0.658 2.202 1.158
H8 -2.432 -0.559 -2.215
C9 1.221 1.105 0.787
H10 1.745 2.061 0.742
C11 1.783 -0.095 3.104
C12 -0.752 -0.596 -0.878
H13 -1.123 -1.656 -2.709
C14 -1.354 -0.703 -2.242
C15 1.542 0.455 2.058
H16 -2.122 0.946 -0.193
C17 -0.257 1.346 0.630
H18 0.395 -1.564 0.611

SMILES: C#CC/C=C\C(=C)CCl